Computed geometry and vibrations (gas phase, Å, at the energy minimum)

C1CC[C@@]2(CNc3nnn[nH]3)CNCN[C@@H]2C1, C10H19N7:

Frequencies (harmonic, cm-1): 48, 82, 98, 123, 166, 188, 205, 252, 280, 315, 320, 332, 360, 390, 418, 430, 455, 484, 501, 540, 556, 627, 648, 693, 724, 731, 750, 799, 809, 858, 865, 879, 907, 920, 930, 946, 965, 980, 1004, 1027, 1047, 1052, 1074, 1088, 1091, 1100, 1115, 1126, 1155, 1158, 1180, 1190, 1196, 1220, 1227, 1277, 1288, 1290, 1295, 1312, 1331, 1340, 1357, 1374, 1376, 1385, 1389, 1396, 1408, 1411, 1426, 1451, 1466, 1486, 1491, 1497, 1500, 1507, 1513, 1516, 1520, 1545, 1660, 2971, 2979, 2984, 3018, 3022, 3032, 3033, 3058, 3069, 3077, 3080, 3085, 3090, 3108, 3120, 3292, 3488, 3524, 3623
Zero-point energy: 831.9 kJ/mol
Entropy at 298.15 K (vibrations below 60 cm^-1 counted as 60): 485.1 J/(mol K)
Rotational constants (GHz): 0.880, 0.327, 0.269

36
C1CC[C@@]2(CNc3nnn[nH]3)CNCN[C@@H]2C1 C10H19N7
C -0.512 -1.193 -2.968
C 0.658 -1.758 -2.164
C 1.323 -0.686 -1.300
C 0.325 0.044 -0.396
C -0.238 -0.921 0.661
N 0.767 -1.392 1.611
C 0.726 -0.940 2.902
N 1.157 -1.576 3.972
N 0.953 -0.709 5.004
N 0.424 0.390 4.602
N 0.262 0.264 3.261
C 1.006 1.238 0.275
N 0.023 2.034 1.024
C -1.033 2.535 0.128
N -1.733 1.475 -0.551
C -0.805 0.617 -1.280
C -1.518 -0.457 -2.085
H -0.123 -0.489 -3.710
H -1.008 -1.991 -3.522
H 1.398 -2.188 -2.838
H 0.304 -2.581 -1.538
H 2.117 -1.121 -0.689
H 1.796 0.052 -1.955
H -0.670 -1.790 0.170
H -1.047 -0.442 1.213
H 0.982 -2.374 1.574
H -0.060 1.021 2.651
H 1.783 0.895 0.960
H 1.490 1.836 -0.509
H 0.498 2.831 1.437
H -0.602 3.183 -0.647
H -1.737 3.120 0.717
H -2.283 0.938 0.107
H -0.307 1.278 -2.003
H -2.027 -1.160 -1.420
H -2.289 0.017 -2.692

COC(=O)c1ccc([SiH3])cc1, C8H10O2Si:

Frequencies (harmonic, cm-1): 20, 50, 69, 121, 140, 164, 211, 249, 285, 337, 401, 455, 467, 511, 638, 649, 668, 723, 731, 780, 840, 866, 874, 942, 957, 971, 990, 1004, 1006, 1042, 1122, 1130, 1152, 1186, 1209, 1226, 1298, 1323, 1344, 1418, 1479, 1496, 1509, 1537, 1602, 1650, 1779, 2249, 2254, 2260, 3067, 3149, 3171, 3171, 3181, 3209, 3218
Zero-point energy: 416.0 kJ/mol
Entropy at 298.15 K (vibrations below 60 cm^-1 counted as 60): 446.2 J/(mol K)
Rotational constants (GHz): 3.363, 0.421, 0.376

21
COC(=O)c1ccc([SiH3])cc1 C8H10O2Si
C 0.376 -3.084 2.857
O 0.140 -1.866 2.143
C 0.459 -1.920 0.841
O 0.909 -2.905 0.310
C 0.192 -0.637 0.138
C 0.482 -0.567 -1.223
C 0.239 0.607 -1.922
C -0.294 1.733 -1.281
Si -0.599 3.318 -2.216
C -0.581 1.641 0.086
C -0.341 0.470 0.794
H 1.431 -3.343 2.823
H 0.061 -2.890 3.875
H -0.202 -3.894 2.421
H 0.889 -1.439 -1.715
H 0.458 0.643 -2.982
H 0.583 4.201 -2.158
H -1.744 4.026 -1.612
H -0.886 3.006 -3.630
H -1.004 2.491 0.606
H -0.569 0.409 1.848

O=C1N[C@@H](C(F)(F)F)[C@@H]1CF, C5H5F4NO:

Frequencies (harmonic, cm-1): 56, 69, 99, 126, 178, 216, 256, 347, 379, 400, 505, 531, 549, 592, 682, 749, 767, 821, 905, 958, 1031, 1057, 1084, 1134, 1166, 1184, 1203, 1214, 1267, 1305, 1323, 1348, 1390, 1423, 1443, 1514, 1878, 3070, 3101, 3115, 3128, 3628
Zero-point energy: 282.3 kJ/mol
Entropy at 298.15 K (vibrations below 60 cm^-1 counted as 60): 418.6 J/(mol K)
Rotational constants (GHz): 1.723, 0.791, 0.660

16
O=C1N[C@@H](C(F)(F)F)[C@@H]1CF C5H5F4NO
O 1.854 -1.661 1.282
C 1.124 -0.814 0.857
N 0.741 0.423 1.321
C -0.243 0.659 0.277
C 0.004 1.914 -0.523
F 1.227 1.951 -1.052
F -0.138 3.004 0.239
F -0.876 2.000 -1.526
C 0.215 -0.666 -0.382
C -0.825 -1.738 -0.550
F -1.578 -1.837 0.610
H 0.848 0.846 2.228
H -1.279 0.658 0.613
H 0.779 -0.530 -1.303
H -0.347 -2.701 -0.724
H -1.505 -1.509 -1.368